**Computed vibrations (isolated molecules, harmonic)**

CC(C)(C)CC(O)(O)CCl, C7H15ClO2

Frequencies (harmonic, cm-1): 60, 83, 125, 146, 234, 250, 253, 276, 291, 300, 322, 370, 376, 394, 407, 428, 444, 473, 565, 671, 740, 801, 833, 892, 907, 939, 952, 956, 966, 1033, 1044, 1056, 1102, 1161, 1193, 1236, 1277, 1287, 1299, 1352, 1363, 1364, 1397, 1403, 1425, 1446, 1472, 1476, 1490, 1495, 1504, 1515, 1521, 1540, 3018, 3023, 3029, 3033, 3078, 3094, 3096, 3099, 3101, 3105, 3106, 3150, 3178, 3760, 3847
Zero-point energy: 572 kJ/mol
Entropy at 298.15 K (vibrations below 60 cm^-1 counted as 60): 444.2 J/(mol K)
Rotational constants (GHz): 2.467, 0.553, 0.549

CC(=O)Oc1cccc(/C=C/CF)c1, C11H11FO2

Frequencies (harmonic, cm-1): 31, 40, 60, 67, 83, 99, 137, 191, 204, 270, 283, 328, 371, 436, 456, 527, 538, 573, 603, 664, 690, 701, 775, 793, 822, 889, 908, 930, 946, 987, 989, 998, 1020, 1038, 1046, 1071, 1100, 1129, 1176, 1183, 1245, 1253, 1275, 1299, 1321, 1343, 1345, 1409, 1424, 1478, 1480, 1488, 1509, 1524, 1635, 1654, 1718, 1821, 3040, 3068, 3082, 3143, 3159, 3179, 3183, 3184, 3200, 3216, 3221
Zero-point energy: 515 kJ/mol
Entropy at 298.15 K (vibrations below 60 cm^-1 counted as 60): 496.5 J/(mol K)
Rotational constants (GHz): 1.114, 0.339, 0.268

N#Cc1ccc(CC[C@@H](S)Br)cc1, C10H10BrNS

Frequencies (harmonic, cm-1): 26, 38, 43, 99, 118, 172, 191, 204, 266, 274, 330, 367, 397, 408, 418, 517, 539, 549, 573, 656, 683, 741, 758, 814, 834, 857, 884, 930, 978, 985, 992, 1020, 1041, 1105, 1126, 1160, 1199, 1212, 1219, 1236, 1252, 1310, 1318, 1341, 1372, 1385, 1444, 1475, 1495, 1548, 1611, 1660, 2281, 2697, 3038, 3053, 3087, 3109, 3115, 3175, 3187, 3209, 3210
Zero-point energy: 457 kJ/mol
Entropy at 298.15 K (vibrations below 60 cm^-1 counted as 60): 484.9 J/(mol K)
Rotational constants (GHz): 0.951, 0.241, 0.229

CC(=O)OCOC(=O)CN, C5H9NO4

Frequencies (harmonic, cm-1): 38, 50, 54, 67, 82, 138, 188, 216, 274, 346, 386, 470, 539, 584, 618, 666, 702, 844, 872, 921, 939, 1009, 1041, 1074, 1087, 1162, 1188, 1193, 1200, 1267, 1351, 1395, 1395, 1410, 1460, 1469, 1480, 1487, 1494, 1681, 1818, 1824, 3064, 3068, 3108, 3128, 3144, 3185, 3204, 3514, 3591
Zero-point energy: 398 kJ/mol
Entropy at 298.15 K (vibrations below 60 cm^-1 counted as 60): 449.2 J/(mol K)
Rotational constants (GHz): 2.988, 0.601, 0.598